Bonds broken and formed (computed, gas phase, 298.15 K, bond dissociation enthalpies in kJ/mol, ±2 kJ/mol)

COC(=O)CNC(=O)C(N)C(C)(C)C + C (methane) -> CC (ethane) + CC(C)(C)C(N)C(=O)NCC(=O)O; broken C-O in COC(=O)CNC(=O)C(N)C(C)(C)C 370.5, C-H in C (methane) 438.0; formed C-C in CC (ethane) 376.5, O-H in CC(C)(C)C(N)C(=O)NCC(=O)O 463.4; ΔH 808.5 - 839.9 = -31.4 kJ/mol

CC(C)CNS(=O)(=O)C[N+](=O)[O-] + S (hydrogen sulfide) -> CC(C)CS + NS(=O)(=O)C[N+](=O)[O-]; broken C-N in CC(C)CNS(=O)(=O)C[N+](=O)[O-] 396.4, S-H in S (hydrogen sulfide) 380.5; formed C-S in CC(C)CS 313.9, N-H in NS(=O)(=O)C[N+](=O)[O-] 459.3; ΔH 776.9 - 773.2 = 3.7 kJ/mol

O=C(O)N(F)CCO + Br (hydrogen bromide) -> O=C(O)Br + OCCNF; broken C-N in O=C(O)N(F)CCO 325.3, Br-H in Br (hydrogen bromide) 364.7; formed C-Br in O=C(O)Br 287.7, N-H in OCCNF 364.6; ΔH 690.0 - 652.3 = 37.7 kJ/mol

NCc1nccc(Cl)n1 + S (hydrogen sulfide) -> NCc1nccc(S)n1 + Cl (hydrogen chloride); broken C-Cl in NCc1nccc(Cl)n1 384.9, S-H in S (hydrogen sulfide) 380.5; formed C-S in NCc1nccc(S)n1 356.0, Cl-H in Cl (hydrogen chloride) 431.1; ΔH 765.4 - 787.1 = -21.7 kJ/mol

Cc1ccc(CCN=[N+]=[N-])cc1 + S (hydrogen sulfide) -> [N-]=[N+]=NCCS + Cc1ccccc1 (toluene); broken C-C in Cc1ccc(CCN=[N+]=[N-])cc1 438.0, S-H in S (hydrogen sulfide) 380.5; formed C-S in [N-]=[N+]=NCCS 316.6, C-H in Cc1ccccc1 (toluene) 472.4; ΔH 818.5 - 789.0 = 29.5 kJ/mol

CCc1cocc1OC + [H][H] (hydrogen) -> C (methane) + COc1cocc1C; broken C-C in CCc1cocc1OC 328.5, H-H in [H][H] (hydrogen) 435.4; formed C-H in C (methane) 438.0, C-H in COc1cocc1C 379.5; ΔH 763.9 - 817.5 = -53.6 kJ/mol